Calculated positions (Å) and forces (eV/Å, ±0.009), a distorted molecule. Atoms in the order of the SMILES, hydrogens last

**CC(=O)C[C@H]1C[C@H]1/C=C\Cl**

Energy above the relaxed shape: 1.47 eV

| atom | x (Å) | y (Å) | z (Å) | Fx (eV/Å) | Fy (eV/Å) | Fz (eV/Å) |
| --- | --- | --- | --- | --- | --- | --- |
| C1 | 1.28 | 0.93 | -1.71 | -4.49 | 3.80 | 1.58 |
| C2 | 0.92 | -0.44 | -1.61 | -0.93 | -4.37 | 1.30 |
| O3 | 1.72 | -1.36 | -1.69 | 0.55 | 0.53 | -0.45 |
| C4 | -0.49 | -0.89 | -1.24 | -2.19 | 3.43 | -1.48 |
| C5 | -1.24 | 0.13 | -0.33 | 0.58 | 0.69 | -1.25 |
| C6 | -2.09 | -0.34 | 0.75 | 0.09 | 0.06 | 1.00 |
| C7 | -0.78 | 0.35 | 1.13 | -1.76 | -2.28 | -2.60 |
| C8 | 0.30 | -0.37 | 1.60 | 3.53 | -4.50 | 0.83 |
| C9 | 1.44 | 0.04 | 2.23 | -4.62 | 0.85 | -2.02 |
| Cl10 | 1.66 | 1.64 | 2.65 | 0.43 | 1.43 | 0.44 |
| H11 | 2.22 | 1.05 | -2.03 | 3.44 | 0.51 | -1.74 |
| H12 | 1.25 | 1.43 | -0.68 | -0.22 | -0.85 | -1.21 |
| H13 | 0.46 | 1.50 | -2.31 | 1.71 | -0.82 | 0.83 |
| H14 | -0.52 | -1.87 | -0.84 | 0.34 | -1.02 | 0.35 |
| H15 | -1.15 | -0.88 | -2.19 | 1.19 | -0.31 | 1.21 |
| H16 | -1.58 | 1.06 | -0.84 | 0.46 | -0.81 | 0.35 |
| H17 | -2.97 | 0.19 | 1.06 | -0.38 | 0.17 | -0.20 |
| H18 | -2.11 | -1.38 | 0.92 | -0.10 | -0.78 | 0.19 |
| H19 | -0.87 | 1.28 | 1.47 | -0.47 | 4.03 | 1.29 |
| H20 | 0.30 | -1.53 | 1.35 | 0.08 | 2.52 | 0.58 |
| H21 | 2.16 | -0.61 | 2.47 | 2.77 | -2.26 | 0.98 |